Computed interaction energies (isolated molecules, molecules kept rigid in the shapes that they have in contact, zero with the same shapes far apart, ±0.004 eV):

OCCC(=S)Br and Cc1ccccc1, S···C

distance (Å): energy (eV)
3.17: -0.203
3.37: -0.297
3.57: -0.320
3.77: -0.306
3.97: -0.276
4.27: -0.222
4.57: -0.172
5.07: -0.110
5.57: -0.070
6.57: -0.030
7.57: -0.014
9.57: -0.004

C/N=C/C[SiH3] and CCl, C···Cl

3.04: -0.090
3.24: -0.165
3.44: -0.183
3.64: -0.174
3.84: -0.153
4.14: -0.120
4.44: -0.090
4.94: -0.056
5.44: -0.035
6.44: -0.016
7.44: -0.009
9.44: -0.003